Computed bond strengths (gas phase, 298.15 K, some bonds left out, ±0.02 eV):

CNC(=O)C(N)C(C)=O:

{"bond": "C-N", "radicals_formed": "methyl radical ([CH3]) + CC(=O)C(N)C([NH])=O", "bond_dissociation_enthalpy_ev": 4.250}
{"bond": "C-N", "radicals_formed": "C[NH] + CC(=O)C(N)[C]=O", "bond_dissociation_enthalpy_ev": 4.429}
{"bond": "C-N", "radicals_formed": "CNC(=O)[CH]C(C)=O + amino radical ([NH2])", "bond_dissociation_enthalpy_ev": 3.454}
{"bond": "C-C", "radicals_formed": "CNC(=O)[CH]N + acetyl radical (C[C]=O)", "bond_dissociation_enthalpy_ev": 3.004}
{"bond": "C-C", "radicals_formed": "CNC(=O)C(N)[C]=O + methyl radical ([CH3])", "bond_dissociation_enthalpy_ev": 3.848}
{"bond": "C-H", "radicals_formed": "[CH2]NC(=O)C(N)C(C)=O + hydrogen atom ([H])", "bond_dissociation_enthalpy_ev": 4.038}
{"bond": "N-H", "radicals_formed": "C[N]C(=O)C(N)C(C)=O + hydrogen atom ([H])", "bond_dissociation_enthalpy_ev": 4.800}
{"bond": "C-H", "radicals_formed": "CNC(=O)[C](N)C(C)=O + hydrogen atom ([H])", "bond_dissociation_enthalpy_ev": 3.393}
{"bond": "N-H", "radicals_formed": "CNC(=O)C([NH])C(C)=O + hydrogen atom ([H])", "bond_dissociation_enthalpy_ev": 4.423}
{"bond": "C-H", "radicals_formed": "[CH2]C(=O)C(N)C(=O)NC + hydrogen atom ([H])", "bond_dissociation_enthalpy_ev": 4.149}

CC(=O)Oc1ccc(C(C)=O)s1:

{"bond": "C-C", "radicals_formed": "methyl radical ([CH3]) + CC(=O)c1ccc(O[C]=O)s1", "bond_dissociation_enthalpy_ev": 4.076}
{"bond": "C-O", "radicals_formed": "acetyl radical (C[C]=O) + CC(=O)c1ccc([O])s1", "bond_dissociation_enthalpy_ev": 2.623}
{"bond": "C-O", "radicals_formed": "CC([O])=O + CC(=O)c1cc[c]s1", "bond_dissociation_enthalpy_ev": 4.341}
{"bond": "C-C", "radicals_formed": "CC(=O)Oc1cc[c]s1 + acetyl radical (C[C]=O)", "bond_dissociation_enthalpy_ev": 4.543}
{"bond": "C-C", "radicals_formed": "CC(=O)Oc1ccc([C]=O)s1 + methyl radical ([CH3])", "bond_dissociation_enthalpy_ev": 3.630}
{"bond": "C-H", "radicals_formed": "[CH2]C(=O)Oc1ccc(C(C)=O)s1 + hydrogen atom ([H])", "bond_dissociation_enthalpy_ev": 4.256}
{"bond": "C-H", "radicals_formed": "CC(=O)Oc1[c]cc(C(C)=O)s1 + hydrogen atom ([H])", "bond_dissociation_enthalpy_ev": 5.037}
{"bond": "C-H", "radicals_formed": "CC(=O)Oc1c[c]c(C(C)=O)s1 + hydrogen atom ([H])", "bond_dissociation_enthalpy_ev": 4.981}
{"bond": "C-H", "radicals_formed": "[CH2]C(=O)c1ccc(OC(C)=O)s1 + hydrogen atom ([H])", "bond_dissociation_enthalpy_ev": 4.194}

CC(=O)NCPF:

{"bond": "C-C", "radicals_formed": "methyl radical ([CH3]) + O=[C]NCPF", "bond_dissociation_enthalpy_ev": 3.873}
{"bond": "C-N", "radicals_formed": "acetyl radical (C[C]=O) + [NH]CPF", "bond_dissociation_enthalpy_ev": 4.082}
{"bond": "C-N", "radicals_formed": "CC([NH])=O + [CH2]PF", "bond_dissociation_enthalpy_ev": 3.938}
{"bond": "C-P", "radicals_formed": "[CH2]NC(C)=O + F[PH]", "bond_dissociation_enthalpy_ev": 2.835}
{"bond": "F-P", "radicals_formed": "CC(=O)NC[PH] + fluorine atom ([F])", "bond_dissociation_enthalpy_ev": 5.093}
{"bond": "C-H", "radicals_formed": "[CH2]C(=O)NCPF + hydrogen atom ([H])", "bond_dissociation_enthalpy_ev": 4.265}
{"bond": "N-H", "radicals_formed": "CC(=O)[N]CPF + hydrogen atom ([H])", "bond_dissociation_enthalpy_ev": 4.429}
{"bond": "C-H", "radicals_formed": "CC(=O)N[CH]PF + hydrogen atom ([H])", "bond_dissociation_enthalpy_ev": 3.831}
{"bond": "P-H", "radicals_formed": "CC(=O)NC[P]F + hydrogen atom ([H])", "bond_dissociation_enthalpy_ev": 3.432}

C#CCCCCC(=O)OC:

{"bond": "C-C", "radicals_formed": "[C]#C + [CH2]CCCC(=O)OC", "bond_dissociation_enthalpy_ev": 5.441}
{"bond": "C-C", "radicals_formed": "C#C[CH2] + [CH2]CCC(=O)OC", "bond_dissociation_enthalpy_ev": 3.437}
{"bond": "C-C", "radicals_formed": "C#CC[CH2] + [CH2]CC(=O)OC", "bond_dissociation_enthalpy_ev": 3.932}
{"bond": "C-C", "radicals_formed": "C#CCC[CH2] + [CH2]C(=O)OC", "bond_dissociation_enthalpy_ev": 3.749}
{"bond": "C-C", "radicals_formed": "C#CCCC[CH2] + CO[C]=O", "bond_dissociation_enthalpy_ev": 4.086}
{"bond": "C-O", "radicals_formed": "C#CCCCC[C]=O + methoxy radical (C[O])", "bond_dissociation_enthalpy_ev": 4.358}
{"bond": "C-O", "radicals_formed": "C#CCCCCC([O])=O + methyl radical ([CH3])", "bond_dissociation_enthalpy_ev": 3.802}
{"bond": "C-H", "radicals_formed": "[C]#CCCCCC(=O)OC + hydrogen atom ([H])", "bond_dissociation_enthalpy_ev": 5.771}
{"bond": "C-H", "radicals_formed": "C#C[CH]CCCC(=O)OC + hydrogen atom ([H])", "bond_dissociation_enthalpy_ev": 3.868}
{"bond": "C-H", "radicals_formed": "C#CC[CH]CCC(=O)OC + hydrogen atom ([H])", "bond_dissociation_enthalpy_ev": 4.343}
{"bond": "C-H", "radicals_formed": "C#CCC[CH]CC(=O)OC + hydrogen atom ([H])", "bond_dissociation_enthalpy_ev": 4.339}
{"bond": "C-H", "radicals_formed": "C#CCCC[CH]C(=O)OC + hydrogen atom ([H])", "bond_dissociation_enthalpy_ev": 4.083}
{"bond": "C-H", "radicals_formed": "C#CCCCCC(=O)O[CH2] + hydrogen atom ([H])", "bond_dissociation_enthalpy_ev": 4.327}